**Calculated conformers (gas phase, atoms numbered as in the SMILES, hydrogens last, ±0.1 kcal/mol)**

C[C@@H](c1nncs1)S(=O)(=O)[C@H](Cl)N(C)C

conformer: shape | energy above the lowest (kcal/mol)
1: C1-C2-C3-N4 -131°; C1-C2-S8-O9 -62°; C2-S8-C11-Cl12 -157°; S8-C11-N13-C14 -152° | 0.00
2: C1-C2-C3-N4 -156°; C1-C2-S8-O9 -81°; C2-S8-C11-Cl12 -66°; S8-C11-N13-C14 67° | 0.60
3: C1-C2-C3-N4 43°; C1-C2-S8-O9 46°; C2-S8-C11-Cl12 -170°; S8-C11-N13-C14 -153° | 0.80
4: C1-C2-C3-N4 -157°; C1-C2-S8-O9 -82°; C2-S8-C11-Cl12 -70°; S8-C11-N13-C14 -88° | 2.02
5: C1-C2-C3-N4 -1°; C1-C2-S8-O9 173°; C2-S8-C11-Cl12 177°; S8-C11-N13-C14 72° | 2.44

C[C@@H](c1nnn(C=O)n1)S(=O)(=O)NC1CCSCC1

1: C1-C2-C3-N4 -133°; N5-N6-C7-O8 -180°; C1-C2-S10-O11 56°; C2-S10-N13-C14 101°; S10-N13-C14-C15 -149°; N13 on C14 equatorial | 0.00
2: C1-C2-C3-N4 171°; N5-N6-C7-O8 179°; C1-C2-S10-O11 -76°; C2-S10-N13-C14 -151°; S10-N13-C14-C15 -70°; N13 on C14 equatorial | 0.67
3: C1-C2-C3-N4 45°; N5-N6-C7-O8 -178°; C1-C2-S10-O11 -173°; C2-S10-N13-C14 96°; S10-N13-C14-C15 -150°; N13 on C14 equatorial | 1.51
4: C1-C2-C3-N4 -133°; N5-N6-C7-O8 1°; C1-C2-S10-O11 -42°; C2-S10-N13-C14 96°; S10-N13-C14-C15 -152°; N13 on C14 equatorial | 1.88
5: C1-C2-C3-N4 42°; N5-N6-C7-O8 0°; C1-C2-S10-O11 -165°; C2-S10-N13-C14 -66°; S10-N13-C14-C15 -56°; N13 on C14 axial | 2.66

C[C@@H](c1nnn(CBr)n1)C(C)(C)C

1: C1-C2-C3-N4 47°; N5-N6-C7-Br8 95°; C1-C2-C10-C11 -177° | 0.00
2: C1-C2-C3-N4 -134°; N5-N6-C7-Br8 -95°; C1-C2-C10-C11 64° | 0.01
3: C1-C2-C3-N4 50°; N5-N6-C7-Br8 -97°; C1-C2-C10-C11 67° | 0.11
4: C1-C2-C3-N4 -132°; N5-N6-C7-Br8 96°; C1-C2-C10-C11 -175° | 0.17

C[C@@H](c1nnn[nH]1)[C@@H]1C[C@@H](Br)[C@H](C(F)F)C1

1: C1-C2-C3-N4 33°; C1-C2-C8-C9 -74°; C10-C12-C13-F14 -180° | 0.00
2: C1-C2-C3-N4 65°; C1-C2-C8-C9 -54°; C10-C12-C13-F14 65° | 0.01
3: C1-C2-C3-N4 86°; C1-C2-C8-C9 -55°; C10-C12-C13-F14 180° | 0.11
4: C1-C2-C3-N4 -148°; C1-C2-C8-C9 -62°; C10-C12-C13-F14 -55° | 0.48
5: C1-C2-C3-N4 -116°; C1-C2-C8-C9 179°; C10-C12-C13-F14 -54° | 0.69

C[C@@H](c1nnn[nH]1)[C@@H]1C[C@H](Br)[C@H](C(F)F)C1

1: C1-C2-C3-N4 82°; C1-C2-C8-C9 180°; C10-C12-C13-F14 176° | 0.00
2: C1-C2-C3-N4 92°; C1-C2-C8-C9 179°; C10-C12-C13-F14 60° | 0.07
3: C1-C2-C3-N4 -145°; C1-C2-C8-C9 177°; C10-C12-C13-F14 177° | 1.15
4: C1-C2-C3-N4 66°; C1-C2-C8-C9 -174°; C10-C12-C13-F14 178° | 1.31
5: C1-C2-C3-N4 177°; C1-C2-C8-C9 62°; C10-C12-C13-F14 59° | 2.08

C[C@@H](c1nnn[nH]1)[C@H]1C[C@@H](Br)[C@@H](C(F)F)C1

1: C1-C2-C3-N4 76°; C1-C2-C8-C9 67°; C10-C12-C13-F14 -59° | 0.00
2: C1-C2-C3-N4 72°; C1-C2-C8-C9 60°; C10-C12-C13-F14 -179° | 0.51
3: C1-C2-C3-N4 -143°; C1-C2-C8-C9 180°; C10-C12-C13-F14 -61° | 0.66
4: C1-C2-C3-N4 -130°; C1-C2-C8-C9 67°; C10-C12-C13-F14 -57° | 1.04
5: C1-C2-C3-N4 74°; C1-C2-C8-C9 -54°; C10-C12-C13-F14 -60° | 1.91